Bond dissociation enthalpy by substituent, computed (gas phase, 298.15 K, machine-learned potential, ±2 kJ/mol)

| substituent | molecule | product | bond dissociation enthalpy (kJ/mol) |
| --- | --- | --- | --- |
| 4-methylphenyl | Cc1ccc(CC(=O)C(=O)CN)cc1 | Cc1ccc([CH]C(=O)C(=O)CN)cc1 + [H] | 340.8 |
| methylthio | CSCC(=O)C(=O)CN | CS[CH]C(=O)C(=O)CN + [H] | 342.6 |
| acetoxy | CC(=O)OCC(=O)C(=O)CN | CC(=O)O[CH]C(=O)C(=O)CN + [H] | 369.9 |
| cyclobutyl | NCC(=O)C(=O)CC1CCC1 | NCC(=O)C(=O)[CH]C1CCC1 + [H] | 372.5 |
| chloromethyl | NCC(=O)C(=O)CCCl | NCC(=O)C(=O)[CH]CCl + [H] | 383.1 |
| acetyl | CC(=O)CC(=O)C(=O)CN | CC(=O)[CH]C(=O)C(=O)CN + [H] | 389.3 |
| H | CC(=O)C(=O)CN | [CH2]C(=O)C(=O)CN + [H] | 397.8 |

| substituent | molecule | product | bond dissociation enthalpy (kJ/mol) |
| --- | --- | --- | --- |
| amino | NC(Cc1ccc(Cl)cc1)C(=O)O | NC([C]=O)Cc1ccc(Cl)cc1 + [OH] | 456.1 |
| methylthio | CSC(Cc1ccc(Cl)cc1)C(=O)O | CSC([C]=O)Cc1ccc(Cl)cc1 + [OH] | 457.1 |
| acetoxy | CC(=O)OC(Cc1ccc(Cl)cc1)C(=O)O | CC(=O)OC([C]=O)Cc1ccc(Cl)cc1 + [OH] | 457.9 |
| H | O=C(O)CCc1ccc(Cl)cc1 | O=[C]CCc1ccc(Cl)cc1 + [OH] | 458.7 |
| vinyl | C=CC(Cc1ccc(Cl)cc1)C(=O)O | C=CC([C]=O)Cc1ccc(Cl)cc1 + [OH] | 458.8 |
| difluoromethyl | O=C(O)C(Cc1ccc(Cl)cc1)C(F)F | O=[C]C(Cc1ccc(Cl)cc1)C(F)F + [OH] | 462.5 |
| dihydroxyboryl | O=C(O)C(Cc1ccc(Cl)cc1)B(O)O | O=[C]C(Cc1ccc(Cl)cc1)B(O)O + [OH] | 467.9 |

| substituent | molecule | product | bond dissociation enthalpy (kJ/mol) |
| --- | --- | --- | --- |
| methoxy | COCNC(=O)CON=O | COCN[C]=O + [CH2]ON=O | 355.1 |
| fluoro | O=NOCC(=O)NCF | [CH2]ON=O + O=[C]NCF | 357.0 |
| H | CNC(=O)CON=O | CN[C]=O + [CH2]ON=O | 357.0 |
| methyl | CCNC(=O)CON=O | CCN[C]=O + [CH2]ON=O | 357.0 |
| acetamido | CC(=O)NCNC(=O)CON=O | CC(=O)NCN[C]=O + [CH2]ON=O | 358.1 |
| chloro | O=NOCC(=O)NCCl | [CH2]ON=O + O=[C]NCCl | 359.6 |
| carbamoyl | NC(=O)CNC(=O)CON=O | NC(=O)CN[C]=O + [CH2]ON=O | 359.8 |
| benzyl | O=NOCC(=O)NCCc1ccccc1 | [CH2]ON=O + O=[C]NCCc1ccccc1 | 360.4 |